Geometry, calculated (gas phase, Å, at the energy minimum):

24
C6H9N5O3S
N 1.92 0.41 0.53
C -2.80 1.01 -3.14
O -2.24 -1.03 -2.02
C 1.01 0.77 -0.39
C -2.07 0.17 -2.12
H 3.63 0.94 2.94
N 0.26 -0.98 1.53
H 1.34 1.47 -1.14
O 3.09 -2.27 2.24
H -2.39 0.79 -4.12
C 1.46 -0.44 1.44
H -3.85 0.70 -3.14
H 4.29 0.05 1.69
N -1.89 -1.12 0.73
H -1.97 -1.84 1.44
H -2.39 -1.28 -0.13
C -0.65 -0.62 0.61
C -0.28 0.31 -0.40
S 2.62 -1.01 2.69
N -1.19 0.86 -1.33
O 2.01 -0.83 3.96
H -2.74 2.08 -2.94
N 3.88 0.02 2.61
H -1.07 1.84 -1.53

Structure: CC(=O)Nc1cnc(S(N)(=O)=O)nc1N

25
C8H14OSSi
H -4.48 0.26 -2.16
H -1.04 1.24 -1.21
C -0.45 -0.35 0.01
H 2.27 -0.72 -1.78
C 2.47 -0.80 -0.71
C 1.39 2.05 -0.31
C -1.35 0.30 -0.76
H 2.36 -1.84 -0.42
H -3.17 1.55 -2.28
Si 1.31 0.27 0.27
C -2.69 -0.14 -1.11
O -0.15 -2.66 0.50
H 1.21 2.13 -1.38
H 1.58 -0.88 2.44
C -3.49 0.59 -1.89
H 2.39 2.45 -0.11
H 0.67 2.67 0.21
H 1.03 0.78 2.68
H 2.72 0.45 2.29
H -1.94 -2.78 2.31
H 3.51 -0.50 -0.55
H -3.03 -1.09 -0.73
C 1.69 0.15 2.09
S -2.06 -1.51 1.92
C -0.76 -1.64 0.69

Structure: C=C/C=C(\C(=O)S)[Si](C)(C)C

20
C9H10S
C -0.43 0.37 -1.06
H -1.39 1.20 -4.28
H -0.02 1.96 -3.30
C 1.05 -0.71 1.61
H -1.93 -0.29 -2.47
H 0.85 1.47 0.27
H -1.64 -1.21 -0.46
H 1.87 -0.34 1.00
H -0.13 -2.03 4.46
S -1.23 -1.56 2.34
C -0.23 -0.86 1.13
H 0.35 2.35 -1.18
C -0.83 1.24 -3.36
C -0.80 -0.58 -0.18
C -1.12 0.42 -2.34
H 2.14 -1.11 3.49
C 0.65 1.38 -0.80
C 1.21 -1.15 2.95
H 1.58 1.10 -1.29
C 0.04 -1.63 3.48

Structure: C=C/C(C)=C/c1cccs1

25
C9H15N
H -0.17 -0.25 -3.30
H -1.06 -0.99 2.88
H -0.29 1.55 2.25
C 0.60 0.67 0.45
H -0.70 2.05 -2.46
C -0.27 1.60 -0.39
H 1.64 1.01 0.40
C -0.33 -0.07 -2.23
C 0.47 -0.75 -0.07
C -0.97 -0.52 1.90
H 0.92 0.32 2.57
H -1.23 -2.16 0.38
H -0.08 2.64 -0.10
H -1.37 -0.30 -2.02
N 0.50 -1.01 -1.48
H 1.46 -0.95 -1.81
H 1.17 -2.79 0.32
C 0.93 -1.86 0.82
H 0.98 1.64 -2.14
C 0.11 0.59 1.90
H 1.54 -1.64 1.69
H -1.95 -0.10 1.65
H -1.32 1.40 -0.16
C -0.05 1.39 -1.88
C -0.53 -1.47 0.82

Structure: C1CN[C@]23C[C@H]2CC[C@@H]3C1

25
C13H9NS2
H 3.96 0.96 1.56
C -0.92 -1.36 -0.21
H 1.41 1.36 2.08
C -1.00 2.42 -0.06
H -2.82 3.58 -0.16
H -0.34 3.27 0.04
H -1.30 -4.83 -0.60
C 1.80 1.13 1.10
C -2.37 2.60 -0.18
C -1.34 0.05 -0.23
C 3.40 0.62 -0.49
C -3.15 1.46 -0.36
C 0.21 -3.37 0.07
C 1.01 1.00 -0.00
S 1.95 0.62 -1.39
H -4.23 1.54 -0.49
N -2.66 0.23 -0.38
H 1.03 -4.02 0.33
S -2.08 -2.53 -0.71
C 3.18 0.91 0.82
C -1.00 -3.81 -0.41
C 0.25 -1.96 0.18
H 4.34 0.42 -0.98
H 1.11 -1.42 0.55
C -0.45 1.14 -0.09

Structure: c1csc(-c2cccnc2-c2cccs2)c1